# Proton affinities (computed, gas phase, 298.15 K, machine-learned potential, ±2 kJ/mol)

## COCCPF

| ion formed | atom | proton affinity (kJ/mol) |
| --- | --- | --- |
| COCC[PH2+]F | P | 891.5 |
| C[OH+]CCPF | O | 825.0 |

## CN(C=CCCO)CS(C)(=O)=O

| ion formed | atom | proton affinity (kJ/mol) |
| --- | --- | --- |
| C[NH+](C=CCCO)CS(C)(=O)=O | N | 908.5 |

## COC(CC(N)=O)=NCc1ccc(N)cc1

| ion formed | atom | proton affinity (kJ/mol) |
| --- | --- | --- |
| COC(CC(N)=O)=[NH+]Cc1ccc(N)cc1 | N | 995.5 |
| COC(CC(N)=O)=NCc1ccc([NH3+])cc1 | N | 925.4 |

## NC(=O)C1C=CCCC1Br

| ion formed | atom | proton affinity (kJ/mol) |
| --- | --- | --- |
| NC(=[OH+])C1C=CCCC1Br | O | 891.0 |

## N#Cc1cc(Br)ccn1

| ion formed | atom | proton affinity (kJ/mol) |
| --- | --- | --- |
| N#Cc1cc(Br)cc[nH+]1 | N | 863.6 |
| [NH+]#Cc1cc(Br)ccn1 | N | 788.6 |

## CC(N)CC1CC1

| ion formed | atom | proton affinity (kJ/mol) |
| --- | --- | --- |
| CC([NH3+])CC1CC1 | N | 942.2 |

## CSCC(=O)OCC(C)(C)C

| ion formed | atom | proton affinity (kJ/mol) |
| --- | --- | --- |
| CSCC(=[OH+])OCC(C)(C)C | O | 863.7 |
| C[SH+]CC(=O)OCC(C)(C)C | S | 847.2 |
| CSCC(=O)[OH+]CC(C)(C)C | O | 793.3 |

## COC(=O)c1ccc(Cl)nc1

| ion formed | atom | proton affinity (kJ/mol) |
| --- | --- | --- |
| COC(=O)c1ccc(Cl)[nH+]c1 | N | 896.6 |
| COC(=[OH+])c1ccc(Cl)nc1 | O | 814.2 |
| C[OH+]C(=O)c1ccc(Cl)nc1 | O | 723.2 |

## N=CN

| ion formed | atom | proton affinity (kJ/mol) |
| --- | --- | --- |
| NC=[NH2+] | N | 947.7 |

## CCN=CCN(C)C

| ion formed | atom | proton affinity (kJ/mol) |
| --- | --- | --- |
| CCN=CC[NH+](C)C | N | 986.3 |
| CC[NH+]=CCN(C)C | N | 975.3 |

## COC(CCc1ccccc1)=NCC(C)C

| ion formed | atom | proton affinity (kJ/mol) |
| --- | --- | --- |
| COC(CCc1ccccc1)=[NH+]CC(C)C | N | 988.0 |